Bond lengths and angles of COC[C@@H](O)[C@H](O)c1ccc(F)cc1 (calculated, gas phase, atoms numbered as in the SMILES, hydrogens last):

bond: length (Å)
C1-O2: 1.411
O2-C3: 1.415
C3-C4: 1.511
C4-O5: 1.423
C4-C6: 1.533
C6-O7: 1.415
C6-C8: 1.502
C8:C9: 1.394
C9:C10: 1.390
C10:C11: 1.383
C11-F12: 1.344
C11:C13: 1.382
C13:C14: 1.390
C14:C8: 1.393

angle: value (degrees)
C1-O2-C3: 111.8
O2-C3-C4: 107.3
C3-C4-O5: 110.1
C3-C4-C6: 114.0
O5-C4-C6: 108.7
C4-C6-O7: 108.3
C4-C6-C8: 111.9
O7-C6-C8: 109.2
C6-C8-C9: 120.6
C6-C8-C14: 120.2
C9-C8-C14: 119.1
C8-C9-C10: 120.7
C9-C10-C11: 118.6
C10-C11-F12: 118.9